Geometry of C=Cc1cc(C(C)(C)C)on1, C9H13NO, calculated (gas phase, Å, at the energy minimum)

Rotational constants (GHz): 2.432, 0.650, 0.578

24
C=Cc1cc(C(C)(C)C)on1 C9H13NO
C 2.948 1.336 -2.720
C 2.673 0.073 -2.387
C 1.635 -0.309 -1.439
C 0.741 0.506 -0.687
C 0.001 -0.381 0.021
C -1.115 -0.246 1.010
C -2.353 -0.972 0.475
C -0.686 -0.871 2.341
C -1.429 1.233 1.210
O 0.402 -1.636 -0.267
N 1.439 -1.584 -1.194
H 2.404 2.167 -2.293
H 3.729 1.565 -3.429
H 3.226 -0.747 -2.824
H 0.665 1.578 -0.678
H -2.148 -2.031 0.327
H -2.671 -0.547 -0.476
H -3.171 -0.873 1.188
H 0.191 -0.363 2.743
H -1.497 -0.786 3.064
H -0.444 -1.925 2.214
H -1.746 1.699 0.277
H -0.560 1.772 1.589
H -2.236 1.340 1.934